**Isomers, computed (gas phase, 298.15 K, from a machine-learned potential, ±0.3 kcal/mol)**

C9H8N6O3S3:

isomer: ΔH relative to the lowest isomer listed (kcal/mol)
Nc1cc(S(=O)(=O)[C@]2(Sc3nnns3)C[C@@H]2C=O)cnn1: 2.0
Nc1cc(S(=O)(=O)[C@]2(Sc3nnns3)C[C@H]2C=O)cnn1: 0.0

C10H13NO:

C=C(/C=C\N(C)C)c1ccco1: 4.2
C=C(/C=C/N(C)C)c1ccco1: 0.0